**Calculated enthalpies of homolysis (isolated molecules, 298.15 K, ±0.5 kcal/mol)**

**NCC1CC(N)OC1=O**

| bond | radicals formed | enthalpy of homolysis (kcal/mol) |
| --- | --- | --- |
| C-C | [CH2]N + NC1C[CH]C(=O)O1 | 79.8 |
| C-N | [NH2] + [CH2]C1CC(N)OC1=O | 88.1 |
| C-H | N[CH]C1CC(N)OC1=O + [H] | 91.8 |
| C-N | NCC1C[CH]OC1=O + [NH2] | 92.2 |
| C-H | NC[C]1CC(N)OC1=O + [H] | 94.0 |
| C-H | NCC1C[C](N)OC1=O + [H] | 96.9 |
| C-H | NCC1[CH]C(N)OC1=O + [H] | 100.9 |
| N-H | [NH]CC1CC(N)OC1=O + [H] | 101.4 |
| N-H | [NH]C1CC(CN)C(=O)O1 + [H] | 104.2 |

**COc1cc(C)on1**

| bond | radicals formed | enthalpy of homolysis (kcal/mol) |
| --- | --- | --- |
| C-O | [CH3] + Cc1cc([O])no1 | 70.1 |
| C-H | [CH2]c1cc(OC)no1 + [H] | 90.5 |
| C-H | [CH2]Oc1cc(C)on1 + [H] | 99.5 |
| C-O | C[O] + Cc1c[c]no1 | 107.9 |
| C-C | COc1c[c]on1 + [CH3] | 112.4 |
| C-H | COc1[c]c(C)on1 + [H] | 122.1 |

**CCCC(N)CC(=O)OC**

| bond | radicals formed | enthalpy of homolysis (kcal/mol) |
| --- | --- | --- |
| C-C | CCC[CH]N + [CH2]C(=O)OC | 80.8 |
| C-C | [CH2]CC + COC(=O)C[CH]N | 82.4 |
| C-N | CCC[CH]CC(=O)OC + [NH2] | 87.9 |
| C-O | CCCC(N)CC([O])=O + [CH3] | 88.2 |
| C-C | [CH3] + [CH2]CC(N)CC(=O)OC | 88.7 |
| C-C | [CH2]C + [CH2]C(N)CC(=O)OC | 89.0 |
| C-H | CCC[C](N)CC(=O)OC + [H] | 91.4 |
| C-C | [CH2]C(N)CCC + CO[C]=O | 95.7 |
| C-H | CCCC(N)[CH]C(=O)OC + [H] | 96.3 |
| C-H | C[CH]CC(N)CC(=O)OC + [H] | 98.0 |
| C-H | [CH2]OC(=O)CC(N)CCC + [H] | 99.4 |
| C-H | CC[CH]C(N)CC(=O)OC + [H] | 100.1 |
| C-O | CCCC(N)C[C]=O + C[O] | 100.7 |
| C-H | [CH2]CCC(N)CC(=O)OC + [H] | 101.6 |
| N-H | CCCC([NH])CC(=O)OC + [H] | 102.2 |